## Calculated geometry (gas phase, Å, at the energy minimum)

31
C10H18N2O
H -0.474 2.454 -1.170
H -2.230 1.246 0.202
H 0.056 3.691 0.939
H 1.246 2.188 -1.486
H 0.362 -3.842 -3.118
H -3.285 2.618 1.918
H 0.158 0.804 -1.353
C -1.701 1.479 1.120
H 0.518 -2.150 -3.644
C -0.242 -2.419 -1.662
H 0.024 1.045 2.279
C 1.070 -2.375 0.402
H -0.933 -0.695 0.127
H 1.194 2.936 2.071
H 2.035 -2.842 0.523
N -0.301 -0.443 0.874
H 0.267 -4.151 -0.495
H -0.957 -3.084 0.224
H 1.761 3.491 0.493
H 1.678 -2.863 -2.488
C -2.285 2.231 2.050
C -0.297 0.953 1.237
C -0.020 -3.112 -0.336
N 0.693 1.710 0.459
O -1.064 -1.527 -1.773
H -1.775 2.473 2.974
C 0.379 1.795 -0.958
C 0.928 3.027 1.018
C 0.879 -1.150 0.924
C 0.638 -2.833 -2.809
H 1.678 -0.656 1.459
SMILES: C=C[C@@H](N/C=C\CC(C)=O)N(C)C

28
C8H18N2
C 0.902 -0.477 -0.615
H -2.266 -1.301 -0.054
H -0.655 2.107 2.920
H 1.177 -1.802 -3.093
H 1.499 -0.412 -1.523
H 1.362 -1.250 0.028
H -1.537 -2.396 -1.812
C -0.004 2.184 2.047
C 0.103 -1.974 -3.116
H -0.852 -1.764 0.902
H 0.554 1.633 -0.569
N -0.459 -0.857 -0.969
H -0.366 -1.147 -3.648
H -1.824 1.076 0.359
N 1.314 2.610 2.515
H -0.473 2.899 1.357
C -1.264 -0.983 0.238
H -0.069 -2.891 -3.678
C -0.490 -2.102 -1.724
H 0.511 0.122 2.070
H 1.231 3.440 3.086
H 1.902 2.863 1.732
C -1.330 0.334 0.992
H -1.938 0.209 1.891
C 0.927 0.859 0.109
H 1.961 1.102 0.361
H 0.021 -2.908 -1.170
C 0.063 0.828 1.363
SMILES: CCN1CCC(CN)CC1

18
C4H9NO3S
H 0.374 2.623 0.176
O -1.236 -1.084 -1.680
H 0.491 -1.772 1.285
H 1.923 2.278 0.963
H -3.199 -0.693 0.283
O 1.778 1.664 -1.013
C 1.451 2.583 0.033
C -2.193 -0.633 0.691
N 0.824 0.014 0.250
H 1.687 -0.228 -1.645
H -1.819 0.385 0.655
S -1.189 -1.635 -0.356
C 0.470 -1.379 0.271
C 1.413 0.406 -0.804
H -2.164 -1.034 1.700
H 1.074 -2.023 -0.376
O -1.516 -3.014 -0.135
H 1.831 3.542 -0.298
SMILES: CO/C=N/CS(C)(=O)=O

23
C11H9NO2
C 4.227 -0.445 0.299
C 3.138 -0.664 -0.170
H -1.257 -3.222 0.088
H 1.448 -0.025 -1.339
N 1.201 -1.939 -0.589
O -1.083 -1.382 0.856
C -0.718 2.125 1.648
H -0.561 0.248 2.698
H -1.578 -0.008 -1.459
H -0.478 2.721 2.516
C -1.282 1.964 -0.679
O -0.148 -2.241 -2.426
H 5.188 -0.275 0.719
C -0.976 2.744 0.425
C -1.071 -0.032 0.644
C -0.034 -2.091 -1.234
C 1.848 -0.854 -0.755
H -1.488 2.430 -1.632
C -1.333 0.572 -0.582
H -2.127 -1.991 -0.844
H -0.937 3.820 0.339
C -1.216 -2.200 -0.283
C -0.764 0.746 1.761
SMILES: C#C/C=N/C(=O)COc1ccccc1

23
C11H9NO2
N -1.787 0.615 2.491
H 1.733 -1.927 1.164
O -2.870 -0.774 1.027
C -0.686 0.200 2.982
H -1.355 -0.821 -1.095
O -0.637 1.595 -0.022
C -2.005 1.287 0.143
C 1.047 -1.338 1.723
C 2.331 0.242 -1.575
C -2.236 0.234 1.220
H -0.429 0.525 3.984
H 0.188 -2.266 -2.325
C 0.551 -1.328 -1.930
C 1.461 1.081 -0.899
H 2.559 -1.623 -2.627
H -2.462 0.941 -0.782
C 0.129 0.708 -0.730
H 3.364 0.536 -1.699
H -2.479 2.214 0.460
C 1.881 -0.971 -2.096
C -0.336 -0.498 -1.245
H 1.792 2.022 -0.484
C 0.247 -0.655 2.315
SMILES: C#C/C=N\C(=O)COc1ccccc1

26
C11H14O
H 0.418 0.831 1.517
C -1.410 -0.547 -0.488
C 0.924 0.140 -1.150
H 2.430 -0.084 0.337
H -2.543 -3.365 1.017
H 0.354 0.949 -1.620
H -1.527 2.225 1.231
H 1.859 1.806 1.747
C -0.495 -2.978 0.493
H 1.448 -2.322 -0.146
H 1.227 -0.929 -2.751
C -1.850 -2.664 0.575
C -2.306 -1.448 0.081
C 1.119 1.493 1.006
H 2.555 1.391 -0.609
C -0.908 2.932 0.693
O 1.780 -0.472 -2.113
H -0.137 -3.925 0.870
H -1.384 3.828 0.320
C -0.053 -0.850 -0.565
C 1.850 0.732 -0.098
H -1.763 0.402 -0.871
C 0.397 -2.076 -0.073
C 0.390 2.702 0.506
H -3.358 -1.201 0.135
H 0.982 3.429 -0.043
SMILES: C=CCC[C@@H](O)c1ccccc1